Conformers, computed (gas phase, atoms numbered as in the SMILES, hydrogens last, from a machine-learned potential, ±0.1 kcal/mol):

**OCO/C=C\C(F)(F)F**

conformer: shape | energy above the lowest (kcal/mol)
1: H10-O1-C2-O3 66°; O1-C2-O3-C4 67°; C2-O3-C4-C5 -176°; C4-C5-C6-F7 -121° | 0.00
2: H10-O1-C2-O3 77°; O1-C2-O3-C4 -81°; C2-O3-C4-C5 167°; C4-C5-C6-F7 -117° | 2.40
3: H10-O1-C2-O3 -89°; O1-C2-O3-C4 74°; C2-O3-C4-C5 16°; C4-C5-C6-F7 57° | 2.68
4: H10-O1-C2-O3 -65°; O1-C2-O3-C4 -167°; C2-O3-C4-C5 -168°; C4-C5-C6-F7 3° | 3.11

**C=C[C@@H](OC/C=C/NC(C)=O)[S@@](C)=O**

1: C1-C2-C3-O4 121°; C2-C3-O4-C5 -150°; C3-O4-C5-C6 77°; O4-C5-C6-C7 3°; C6-C7-N8-C9 165° | 0.00
2: C1-C2-C3-O4 162°; C2-C3-O4-C5 -155°; C3-O4-C5-C6 180°; O4-C5-C6-C7 117°; C6-C7-N8-C9 -179° | 0.08
3: C1-C2-C3-O4 -19°; C2-C3-O4-C5 -87°; C3-O4-C5-C6 -80°; O4-C5-C6-C7 -11°; C6-C7-N8-C9 -1° | 0.63
4: C1-C2-C3-O4 131°; C2-C3-O4-C5 -160°; C3-O4-C5-C6 153°; O4-C5-C6-C7 -7°; C6-C7-N8-C9 179° | 1.72
5: C1-C2-C3-O4 135°; C2-C3-O4-C5 -150°; C3-O4-C5-C6 79°; O4-C5-C6-C7 109°; C6-C7-N8-C9 -179° | 1.83

**C=C[C@@H](OC/C=C/NC(C)=O)[S@](C)=O**

1: C1-C2-C3-O4 -1°; C2-C3-O4-C5 -156°; C3-O4-C5-C6 -135°; O4-C5-C6-C7 102°; C6-C7-N8-C9 177° | 0.00
2: C1-C2-C3-O4 -6°; C2-C3-O4-C5 -90°; C3-O4-C5-C6 -80°; O4-C5-C6-C7 -9°; C6-C7-N8-C9 3° | 0.64
3: C1-C2-C3-O4 158°; C2-C3-O4-C5 -149°; C3-O4-C5-C6 -163°; O4-C5-C6-C7 -111°; C6-C7-N8-C9 -179° | 1.03
4: C1-C2-C3-O4 1°; C2-C3-O4-C5 -147°; C3-O4-C5-C6 81°; O4-C5-C6-C7 109°; C6-C7-N8-C9 -179° | 1.35
5: C1-C2-C3-O4 -1°; C2-C3-O4-C5 -114°; C3-O4-C5-C6 64°; O4-C5-C6-C7 -116°; C6-C7-N8-C9 -180° | 1.71

**C=C[C@@H](OC/C=C\NC(C)=O)[S@@](C)=O**

1: C1-C2-C3-O4 133°; C2-C3-O4-C5 -157°; C3-O4-C5-C6 55°; O4-C5-C6-C7 -102°; C6-C7-N8-C9 -179°; hydrogen bond N8-H···O14 1.88 Å | 0.00
2: C1-C2-C3-O4 138°; C2-C3-O4-C5 -145°; C3-O4-C5-C6 -167°; O4-C5-C6-C7 83°; C6-C7-N8-C9 176°; hydrogen bond N8-H···O14 1.91 Å | 1.17
3: C1-C2-C3-O4 127°; C2-C3-O4-C5 -72°; C3-O4-C5-C6 -63°; O4-C5-C6-C7 -38°; C6-C7-N8-C9 -179°; hydrogen bond N8-H···O4 2.22 Å; hydrogen bond N8-H···O14 2.21 Å | 2.38
4: C1-C2-C3-O4 -141°; C2-C3-O4-C5 65°; C3-O4-C5-C6 -74°; O4-C5-C6-C7 111°; C6-C7-N8-C9 -179°; hydrogen bond N8-H···O14 1.90 Å | 3.93
5: C1-C2-C3-O4 121°; C2-C3-O4-C5 -154°; C3-O4-C5-C6 65°; O4-C5-C6-C7 38°; C6-C7-N8-C9 -177°; hydrogen bond N8-H···O4 2.11 Å | 5.11

**NS(=O)(=O)c1cnnc(O)n1**

1: H12-N1-S2-O3 -178°; N1-S2-C5-C6 -175°; N8-C9-O10-H15 0° | 0.00
2: H12-N1-S2-O3 -9°; N1-S2-C5-C6 127°; N8-C9-O10-H15 0° | 0.73
3: H12-N1-S2-O3 -5°; N1-S2-C5-C6 120°; N8-C9-O10-H15 179° | 1.96
4: H12-N1-S2-O3 -46°; N1-S2-C5-C6 -179°; N8-C9-O10-H15 -180° | 2.39

**CC#C[C@@H]1CC[C@@H]([S@@](C)=O)C1=O**

1: C6-C7-S8-C9 -165° | 0.00
2: C6-C7-S8-C9 -166° | 0.01
3: C6-C7-S8-C9 -167° | 0.63
4: C6-C7-S8-C9 -65° | 0.79
5: C6-C7-S8-C9 -75° | 1.26